# Calculated reaction energies (gas phase, 298.15 K, machine-learned potential, ±3 kJ/mol)

reaction: type; ΔH (kJ/mol); ΔG (kJ/mol)
- O=S(=O)(NCCl)c1cccc(Br)c1 + chlorine, ClCl ⇌ O=S(=O)(NCCl)c1cccc(Br)c1Cl + hydrogen chloride, Cl: chlorination of the aromatic ring; -105; -100
- O=S(=O)(NCCl)c1cccc(Br)c1 + water, O ⇌ O=S(=O)(NCO)c1cccc(Br)c1 + hydrogen chloride, Cl: exchange of chlorine for hydroxyl; 4; 7
- CC(=O)NCC(=O)Nc1cccc(C2CC2)c1 + chlorine, ClCl ⇌ CC(=O)NCC(=O)Nc1cccc(C2CC2Cl)c1 + hydrogen chloride, Cl: chlorination of a saturated carbon; -119; -115
- CC(=O)NCC(=O)Nc1cccc(C2CC2)c1 + methane, C ⇌ CCNC(C)=O + O=CNc1cccc(C2CC2)c1: exchange of groups with methane; 44; 29
- COC(=O)C(O)CC(C)=O + water, O ⇌ CC(=O)CC(O)C(=O)O + methanol, CO: hydrolysis of the C(=O)-O bond; 18; 15
- COC(=O)C(O)CC(C)=O + methane, C ⇌ CC(=O)CC(C)O + methyl formate, COC=O: exchange of groups with methane; 29; 18